Reaction enthalpies from bond strengths (computed, isolated molecules, 298.15 K, bond dissociation enthalpies in kJ/mol, ±2 kJ/mol)

CC(=O)CC#CCC(C)C + BrBr (bromine) → CC(=O)CC#CCBr + CC(C)Br; broken C-C in CC(=O)CC#CCC(C)C 324.6, Br-Br in BrBr (bromine) 192.5; formed C-Br in CC(=O)CC#CCBr 239.1, C-Br in CC(C)Br 297.8; ΔH 517.1 - 536.9 = -19.8 kJ/mol